Geometry, calculated (isolated molecules, Å, at the energy minimum)

24
C10H11FO2
C 0.91 3.13 0.58
O -1.57 -0.16 -0.64
H -0.39 -0.12 -2.35
H 0.37 3.80 1.26
H -2.59 -1.65 1.11
O 0.67 2.12 -2.27
C -0.04 1.64 -1.22
H -1.76 0.99 -2.27
C -0.90 -2.87 1.66
H 1.07 -0.80 -0.95
F 1.43 3.94 -0.44
H 1.78 2.72 1.11
C -0.95 0.55 -1.69
C 0.02 2.07 0.05
C 1.14 -2.39 0.48
C -0.84 -1.12 -0.00
H 0.95 -3.92 1.98
C 0.45 -3.14 1.43
C 0.50 -1.38 -0.24
H -0.62 1.58 0.76
H -1.45 -3.44 2.39
C -1.54 -1.87 0.95
H 2.19 -2.59 0.30
H 1.16 2.90 -1.98
SMILES: O/C(=C\CF)COc1ccccc1